Electron affinities of radicals (calculated, isolated molecules, 298.15 K, machine-learned potential, ±0.02 eV)

radical: anion; electron affinity (eV)
- C=C[C](c1ccc(F)cc1)S(C)=O: C=C[C-](c1ccc(F)cc1)S(C)=O; 1.997
- [CH2]S(=O)C(C=C)c1ccc(F)cc1: C=CC(c1ccc(F)cc1)S([CH2-])=O; 2.125
- C=C[C](c1ccc(OC)cc1)S(C)=O: C=C[C-](c1ccc(OC)cc1)S(C)=O; 1.807
- [CH2]S(=O)C(C=C)c1ccc(OC)cc1: C=CC(c1ccc(OC)cc1)S([CH2-])=O; 1.920
- C=C[C](c1ccc([N+](=O)[O-])cc1)S(C)=O: C=C[C-](c1ccc([N+](=O)[O-])cc1)S(C)=O; 2.582
- [CH2]S(=O)C(C=C)c1ccc([N+](=O)[O-])cc1: C=CC(c1ccc([N+](=O)[O-])cc1)S([CH2-])=O; 2.308
- C=C[C](c1ccco1)S(C)=O: C=C[C-](c1ccco1)S(C)=O; 1.835
- [CH2]S(=O)C(C=C)c1ccco1: C=CC(c1ccco1)S([CH2-])=O; 1.922
- C=CC[C](C=C)S(C)=O: C=CC[C-](C=C)S(C)=O; 1.558
- [CH2]S(=O)C(C=C)CC=C: C=CCC(C=C)S([CH2-])=O; 1.877
- C=C[C](C=O)SC#N: C=C[C-](C=O)SC#N; 2.914
- [CH2]C(=O)CC(C=C)SC#N: C=CC(CC([CH2-])=O)SC#N; 2.445